## Computed geometry (isolated molecules, Å, at the energy minimum)

### CC(C)(C)c1nsnc1NN, C6H12N4S

Rotational constants (GHz): 1.240, 0.881, 0.583

23
CC(C)(C)c1nsnc1NN C6H12N4S
C -0.412 -1.607 0.832
C -0.927 -0.203 0.492
C -2.450 -0.256 0.422
C -0.517 0.795 1.581
C -0.368 0.235 -0.846
N -1.158 0.436 -1.879
S -0.247 0.895 -3.151
N 1.220 0.846 -2.427
C 1.022 0.479 -1.179
N 2.083 0.403 -0.294
N 3.392 0.426 -0.830
H -0.714 -2.321 0.067
H -0.831 -1.927 1.786
H 0.674 -1.654 0.924
H -2.841 -0.564 1.393
H -2.787 -0.964 -0.332
H -2.865 0.719 0.172
H 0.563 0.892 1.673
H -0.925 1.782 1.364
H -0.915 0.466 2.541
H 1.996 -0.322 0.397
H 3.358 0.048 -1.773
H 3.650 1.398 -0.934

### CCc1ccnc(C(C)(C)C)c1, C11H17N

Rotational constants (GHz): 1.635, 0.591, 0.499

29
CCc1ccnc(C(C)(C)C)c1 C11H17N
C 2.672 -2.675 -0.649
C 1.328 -2.873 0.051
C 0.337 -1.822 -0.362
C -0.502 -2.003 -1.454
C -1.357 -0.970 -1.818
N -1.423 0.198 -1.181
C -0.619 0.385 -0.123
C -0.745 1.742 0.554
C 0.183 1.879 1.756
C -2.193 1.925 1.016
C -0.401 2.827 -0.470
C 0.265 -0.602 0.307
H 3.389 -3.435 -0.342
H 3.087 -1.696 -0.411
H 2.554 -2.731 -1.731
H 0.930 -3.860 -0.188
H 1.468 -2.833 1.131
H -0.497 -2.929 -2.014
H -2.023 -1.087 -2.663
H 0.053 2.867 2.199
H -0.041 1.138 2.524
H 1.231 1.778 1.471
H -2.319 2.911 1.465
H -2.874 1.832 0.172
H -2.460 1.173 1.759
H -0.528 3.814 -0.023
H -1.051 2.748 -1.340
H 0.633 2.733 -0.803
H 0.902 -0.432 1.164

### C#CC[C@H]1C=C[C@H](C=O)C=C1, C10H10O

Rotational constants (GHz): 3.298, 0.540, 0.487

21
C#CC[C@H]1C=C[C@H](C=O)C=C1 C10H10O
C -0.661 -2.188 -3.439
C -0.857 -1.212 -2.759
C -1.060 -0.036 -1.917
C 0.081 0.169 -0.898
C -0.117 1.467 -0.174
C -0.110 1.591 1.154
C 0.154 0.447 2.089
C 1.515 0.657 2.736
O 1.699 0.756 3.922
C 0.175 -0.873 1.373
C 0.171 -0.992 0.045
H -0.498 -3.043 -4.046
H -1.137 0.849 -2.551
H -2.005 -0.130 -1.378
H 1.009 0.224 -1.479
H -0.296 2.343 -0.786
H -0.272 2.562 1.603
H -0.574 0.435 2.901
H 2.354 0.709 2.017
H 0.226 -1.760 1.992
H 0.204 -1.977 -0.404

### COC(Br)(CCN)OC, C5H12BrNO2

Rotational constants (GHz): 1.595, 0.763, 0.707

21
COC(Br)(CCN)OC C5H12BrNO2
C 0.786 1.475 -1.398
O 0.951 0.693 -0.215
C -0.142 0.515 0.584
Br -0.670 2.385 1.346
C -1.406 -0.009 -0.071
C -1.269 -1.444 -0.568
N -0.330 -1.545 -1.686
O 0.183 -0.283 1.625
C 1.404 0.016 2.301
H 0.178 0.941 -2.125
H 1.787 1.622 -1.790
H 0.342 2.437 -1.149
H -1.689 0.653 -0.886
H -2.189 0.039 0.684
H -1.014 -2.088 0.277
H -2.249 -1.754 -0.931
H -0.378 -2.471 -2.089
H 0.617 -1.424 -1.350
H 2.259 -0.178 1.659
H 1.424 -0.638 3.165
H 1.405 1.058 2.618

### NCNS(=O)(=O)c1cc(F)c(Oc2nncs2)nc1F, C8H7F2N5O3S2

Rotational constants (GHz): 0.665, 0.157, 0.152

27
NCNS(=O)(=O)c1cc(F)c(Oc2nncs2)nc1F C8H7F2N5O3S2
N -0.160 -0.661 -2.284
C 0.002 0.489 -3.151
N 1.269 1.189 -2.927
S 1.380 2.295 -1.749
O 0.275 3.185 -1.883
O 2.725 2.750 -1.730
C 1.077 1.412 -0.242
C 0.007 1.765 0.569
C -0.241 0.992 1.685
F -1.254 1.269 2.500
C 0.563 -0.110 1.933
O 0.317 -0.904 3.033
C -0.753 -1.710 2.904
N -1.466 -1.819 1.832
N -2.487 -2.724 2.000
C -2.489 -3.247 3.184
S -1.236 -2.687 4.235
N 1.590 -0.442 1.180
C 1.833 0.306 0.134
F 2.861 -0.058 -0.616
H -0.576 -1.438 -2.774
H -0.729 -0.468 -1.472
H -0.780 1.241 -3.052
H 0.016 0.154 -4.184
H 2.086 0.591 -2.943
H -0.618 2.609 0.318
H -3.214 -3.980 3.499